Geometry and vibrations, calculated (isolated molecules, Å, at the energy minimum)

F/C=C(\CF)C1CC1, C6H8F2:

16
F/C=C(\CF)C1CC1 C6H8F2
H -2.250 0.020 -1.499
C -1.280 1.428 -0.068
C -0.255 0.488 -0.630
H 2.001 -1.932 0.413
H -1.538 2.293 -0.658
C -1.703 0.076 -0.571
C 0.734 -0.204 0.233
H -1.976 -0.660 0.171
H 0.114 0.725 -1.618
H 0.836 1.285 1.769
H -1.303 1.585 0.999
H 0.411 -2.239 -0.332
F 2.037 -0.287 2.173
C 1.153 0.334 1.372
F 1.784 -1.384 -1.513
C 1.233 -1.529 -0.241

Harmonic vibrations (cm^-1): 61, 80, 160, 186, 233, 302, 359, 468, 566, 636, 768, 803, 839, 875, 924, 943, 1021, 1051, 1055, 1085, 1091, 1142, 1172, 1204, 1212, 1258, 1283, 1355, 1416, 1436, 1473, 1515, 1518, 1736, 3064, 3142, 3147, 3157, 3170, 3231, 3236, 3249
Zero-point energy: 80.9 kcal/mol
Entropy at 298.15 K (vibrations below 60 cm^-1 counted as 60): 376.0 J/(mol K)
Rotational constants (GHz): 2.375, 1.626, 1.066

N#C[C@H]1COC(=O)[C@H]1CCl, C6H6ClNO2:

16
N#C[C@H]1COC(=O)[C@H]1CCl C6H6ClNO2
C 1.270 1.313 -0.404
C 0.819 -0.989 1.301
O -1.970 0.000 0.481
Cl 2.687 0.631 -1.244
C 0.073 0.416 -0.604
H -0.123 0.309 -1.674
H 1.530 1.404 0.647
C 0.123 -0.988 0.011
O -1.481 2.157 0.105
H -1.802 -1.666 -0.725
H -1.592 -1.935 1.024
H 0.600 -1.714 -0.642
N 1.352 -0.969 2.326
C -1.374 -1.270 0.196
C -1.186 1.005 0.019
H 1.075 2.296 -0.817

Harmonic vibrations (cm^-1): 57, 79, 144, 146, 174, 249, 263, 367, 468, 511, 589, 608, 724, 750, 782, 806, 867, 940, 970, 1019, 1084, 1097, 1153, 1174, 1220, 1224, 1255, 1279, 1317, 1364, 1380, 1407, 1497, 1527, 1859, 2296, 3056, 3072, 3103, 3119, 3160, 3172
Zero-point energy: 73.4 kcal/mol
Entropy at 298.15 K (vibrations below 60 cm^-1 counted as 60): 402.2 J/(mol K)
Rotational constants (GHz): 1.556, 0.930, 0.713